A distorted molecule: calculated positions (nm) and forces (kJ/mol/nm, ±9); atoms in the order of the SMILES, hydrogens last

C#CCC/C=C/c1ccc(C)cc1

Energy above the relaxed shape: 39.4 kJ/mol

27
positions, forces
C 0.0423 0.4006 -0.2898 1903 -1251 668
C 0.1388 0.3334 -0.2589 -663 168 -375
C 0.2482 0.2418 -0.2226 530 1142 139
C 0.2473 0.2095 -0.0714 1304 -30 -135
C 0.1265 0.1343 -0.0336 592 -2512 1392
C 0.1300 0.0073 0.0207 -107 1852 -996
C 0.0144 -0.0739 0.0606 -67 1402 -333
C 0.0349 -0.1839 0.1406 -2453 -670 -624
C -0.0778 -0.2618 0.1745 1471 -239 701
C -0.2065 -0.2287 0.1406 -668 164 248
C -0.3216 -0.3163 0.1877 341 290 -2497
C -0.2273 -0.1111 0.0665 2244 -613 336
C -0.1173 -0.0350 0.0255 -290 -875 411
H -0.0361 0.4633 -0.3126 -1060 810 -341
H 0.2407 0.1516 -0.2820 -104 -249 27
H 0.3456 0.2890 -0.2497 -650 -242 195
H 0.3376 0.1477 -0.0525 -464 270 23
H 0.2599 0.3019 -0.0104 -228 -444 -545
H 0.0348 0.1841 -0.0463 -1087 479 -177
H 0.2275 -0.0379 0.0347 63 -39 58
H 0.1303 -0.2185 0.1652 1283 -232 420
H -0.0580 -0.3495 0.2356 -225 -8 -96
H -0.4130 -0.2606 0.1870 -526 286 30
H -0.3051 -0.3537 0.2833 338 -677 1577
H -0.3342 -0.4007 0.1164 29 376 507
H -0.3244 -0.0867 0.0397 -1574 645 -496
H -0.1344 0.0517 -0.0354 70 201 -120